## Conformers, calculated (isolated molecules, atoms numbered as in the SMILES, hydrogens last, machine-learned potential, ±0.4 kJ/mol)

### CC(=O)OC(=O)C[SiH3]

conformer,shape,ΔE (kJ/mol)
1,C1-C2-O4-C5 -174°; C2-O4-C5-O6 -149°; O4-C5-C7-Si8 -96°,0.00
2,C1-C2-O4-C5 -171°; C2-O4-C5-O6 -141°; O4-C5-C7-Si8 58°,1.80
3,C1-C2-O4-C5 -177°; C2-O4-C5-O6 -116°; O4-C5-C7-Si8 78°,2.81
4,C1-C2-O4-C5 -173°; C2-O4-C5-O6 -137°; O4-C5-C7-Si8 147°,6.40
5,C1-C2-O4-C5 -43°; C2-O4-C5-O6 -10°; O4-C5-C7-Si8 176°,7.67

### CC(=O)N[C@]1(S(N)(=O)=O)CCCCS[C@@H]1OCc1cn[nH]n1

conformer,shape,ΔE (kJ/mol)
1,C1-C2-N4-C5 -174°; C2-N4-C5-S6 60°; N4-C5-S6-N7 -85°; C5-S6-N7-H27 49°; S14-C15-O16-C17 84°; hydrogen bond N4-H···N22 2.29 Å; hydrogen bond N7-H···O3 1.93 Å,0.00
2,C1-C2-N4-C5 -180°; C2-N4-C5-S6 90°; N4-C5-S6-N7 45°; C5-S6-N7-H27 -67°; S14-C15-O16-C17 77°; hydrogen bond N7-H···N22 2.14 Å,5.46
3,C1-C2-N4-C5 27°; C2-N4-C5-S6 66°; N4-C5-S6-N7 35°; C5-S6-N7-H27 -69°; S14-C15-O16-C17 80°; hydrogen bond N7-H···N22 2.13 Å,14.81
4,C1-C2-N4-C5 -169°; C2-N4-C5-S6 85°; N4-C5-S6-N7 170°; C5-S6-N7-H27 115°; S14-C15-O16-C17 81°,20.64
5,C1-C2-N4-C5 171°; C2-N4-C5-S6 50°; N4-C5-S6-N7 24°; C5-S6-N7-H27 -72°; S14-C15-O16-C17 89°; hydrogen bond N7-H···O3 2.19 Å,24.24

### C#C[C@H]1C[C@H](SC)C(=O)O1

conformer,shape,ΔE (kJ/mol)
1,C4-C5-S6-C7 -175°,0.00
2,C4-C5-S6-C7 172°,4.53
3,C4-C5-S6-C7 -71°,6.58
4,C4-C5-S6-C7 74°,11.28
5,C4-C5-S6-C7 65°,11.35

### C#C[C@H]1C[C@@H](SC)C(=O)O1

conformer,shape,ΔE (kJ/mol)
1,C4-C5-S6-C7 -179°,0.00
2,C4-C5-S6-C7 -172°,1.62
3,C4-C5-S6-C7 71°,2.80
4,C4-C5-S6-C7 67°,8.02
5,C4-C5-S6-C7 -64°,8.38

### NC(=O)C/C=C\S

conformer,shape,ΔE (kJ/mol)
1,H8-N1-C2-O3 -6°; N1-C2-C4-C5 -91°; C2-C4-C5-C6 -79°; C5-C6-S7-H14 24°,0.00
2,H8-N1-C2-O3 -169°; N1-C2-C4-C5 -77°; C2-C4-C5-C6 99°; C5-C6-S7-H14 -169°,0.54
3,H8-N1-C2-O3 172°; N1-C2-C4-C5 145°; C2-C4-C5-C6 -145°; C5-C6-S7-H14 156°,3.49

### CC(C)N1C[C@H](C=O)CC1=O

conformer,shape,ΔE (kJ/mol)
1,C1-C2-N4-C5 51°; C5-C6-C7-O8 8°,0.00
2,C1-C2-N4-C5 62°; C5-C6-C7-O8 0°,2.59
3,C1-C2-N4-C5 -59°; C5-C6-C7-O8 -126°,3.20
4,C1-C2-N4-C5 54°; C5-C6-C7-O8 124°,5.01
5,C1-C2-N4-C5 97°; C5-C6-C7-O8 0°,8.00